## Tautomers (calculated, isolated molecules, 298.15 K, ±1.2 to 3 kJ/mol)

tautomer A	tautomer B	ΔH (A to B) (kJ/mol)	ΔG (A to B) (kJ/mol)	B at equilibrium (%)
OC=CCCC(F)(F)F	O=CCCCC(F)(F)F	-36.8	-35.6	>99
CC(C)CN=O	CC(C)C=NO	-63.7	-62.6	>99
COC(=O)COC(O)C(=O)CO	COC(=O)COC(=O)C(O)CO	-60.4	-56.2	>99
COC(O)=COC(O)C(=O)CO	COC(=O)COC(=O)C(O)CO	-177.5	-172.2	>99
COC(O)=COC(O)C(O)=CO	COC(=O)COC(=O)C(O)CO	-211.1	-207.0	>99
COC(=O)COC(O)C(O)=CO	COC(=O)COC(=O)C(O)CO	-92.0	-90.5	>99
NCC=C(O)OCBr	NCCC(=O)OCBr	-83.0	-85.8	>99
C=CCC=C(O)N=[N+]=[N-]	C=CCCC(=O)N=[N+]=[N-]	-79.3	-80.0	>99
NCNC(O)=Cc1ccccc1	NCNC(=O)Cc1ccccc1	-89.1	-92.9	>99
NCN=C(O)Cc1ccccc1	NCNC(=O)Cc1ccccc1	-54.7	-57.3	>99
OC(=Cc1ccccc1)C[SiH3]	O=C(C[SiH3])Cc1ccccc1	-36.9	-36.2	>99
OC(=C[SiH3])Cc1ccccc1	O=C(C[SiH3])Cc1ccccc1	-38.9	-38.0	>99
CCc1cccc2c1=NC(=C(O)OC)C=2	CCc1cccc2cc(C(=O)OC)[nH]c12	-133.2	-134.7	>99
CCc1cccc2c1=NC(C(=O)OC)C=2	CCc1cccc2cc(C(=O)OC)[nH]c12	-142.2	-141.8	>99
COC(O)=c1cccc2c1=CC(=S)C=C2	COC(=O)c1cccc2ccc(S)cc12	-176.4	-178.4	>99
COC(=O)C1C=CC=C2C=CC(=S)C=C21	COC(=O)c1cccc2ccc(S)cc12	-145.0	-144.3	>99
COC(=O)c1cccc2c1CC(=S)C=C2	COC(=O)c1cccc2ccc(S)cc12	-66.0	-66.6	>99
COc1ccc2c(c1)=NC(C(C)=O)N=2	COc1ccc2nc(C(C)=O)[nH]c2c1	-136.8	-136.5	>99
C=C(O)C1N=c2ccc(OC)cc2=N1	COc1ccc2nc(C(C)=O)[nH]c2c1	-179.6	-183.2	>99
COc1ccc2[nH]c(C(C)=O)nc2c1	COc1ccc2nc(C(C)=O)[nH]c2c1	-1.6	-1.6	65
COc1ccc2c(c1)=NC(=C(C)O)N=2	COc1ccc2nc(C(C)=O)[nH]c2c1	-85.7	-88.8	>99
COC(O)=CNC(=O)NCCc1ccccc1	COC(=O)CNC(=O)NCCc1ccccc1	-98.6	-99.8	>99
COC(O)=CNC(O)=NCCc1ccccc1	COC(=O)CNC(=O)NCCc1ccccc1	-151.5	-156.3	>99
COC(O)=CN=C(O)NCCc1ccccc1	COC(=O)CNC(=O)NCCc1ccccc1	-161.5	-163.2	>99
COC(=O)CNC(O)=NCCc1ccccc1	COC(=O)CNC(=O)NCCc1ccccc1	-73.6	-76.4	>99
CN(CC(C)(C)C)C(O)=CS(C)(=O)=O	CN(CC(C)(C)C)C(=O)CS(C)(=O)=O	-54.1	-55.1	>99